Distorted molecules: calculated positions (Å) and forces (eV/Å, ±0.009); atoms in the order of the SMILES, hydrogens last

COCCC(=O)CCC(=O)O

Energy above the relaxed shape: 0.487 eV

atom  x (Å)   y (Å)   z (Å)   Fx (eV/Å)  Fy (eV/Å)  Fz (eV/Å)
C1    0.852   -3.462  -0.682  -0.467     1.527      -2.550
O2    0.587   -2.279  0.015   -0.819     0.178      0.854
C3    -0.835  -2.149  0.339   1.950      0.135      -0.502
C4    -0.958  -0.840  1.066   -1.227     0.469      1.339
C5    -0.557  0.317   0.185   -1.404     -0.443     -2.219
O6    -1.205  0.555   -0.850  1.113      -0.234     1.828
C7    0.669   1.054   0.553   -1.595     3.467      0.751
C8    0.882   2.300   -0.364  0.354      -2.131     -0.225
C9    -0.168  3.333   -0.238  -1.841     -0.147     2.623
O10   -0.949  3.398   0.729   1.521      0.103      -2.198
O11   -0.155  4.215   -1.233  -0.065     0.096      -0.172
H12   0.545   -4.331  -0.181  -0.357     -1.233     0.908
H13   1.906   -3.474  -0.917  0.272      -0.137     0.181
H14   0.313   -3.416  -1.686  0.486      -0.274     1.006
H15   -1.346  -2.147  -0.619  -0.511     -0.020     0.089
H16   -1.117  -2.974  0.980   -0.282     -0.288     0.004
H17   -0.337  -0.852  2.002   -0.606     -0.088     -0.829
H18   -2.053  -0.676  1.355   1.444      -0.221     -0.300
H19   0.501   1.452   1.592   0.216      -0.520     -0.717
H20   1.480   0.404   0.582   1.472      -1.093     -0.087
H21   0.936   1.929   -1.392  -0.087     0.364      0.045
H22   1.835   2.741   -0.143  0.509      0.372      0.136
H23   -0.874  4.831   -1.057  -0.076     0.120      0.034

C=C[C@H](C#CC)O/C=C\CCO

Energy above the relaxed shape: 2.217 eV

atom  x (Å)   y (Å)   z (Å)   Fx (eV/Å)  Fy (eV/Å)  Fz (eV/Å)
C1    -3.736  1.860   0.028   7.182      0.738      -0.802
C2    -2.684  0.910   0.047   -4.293     3.369      0.886
C3    -1.278  1.279   -0.077  0.475      -4.121     -0.091
C4    -0.752  0.499   -1.272  -4.517     6.595      9.089
C5    -0.218  -0.130  -2.034  5.008      -6.301     -9.020
C6    0.315   -0.911  -3.194  2.495      -0.037     2.251
O7    -0.625  0.822   1.202   0.535      1.626      -2.785
C8    0.728   1.202   1.098   -4.951     4.578      -1.268
C9    1.599   0.481   1.611   7.108      -3.232     3.146
C10   1.509   -0.908  2.164   -1.617     -1.637     -0.530
C11   2.120   -1.928  1.110   0.578      1.203      1.343
O12   1.420   -1.964  -0.088  -0.675     2.687      -1.050
H13   -3.456  2.975   -0.133  -0.724     -2.098     0.195
H14   -4.689  1.582   0.113   -3.544     -0.939     0.402
H15   -2.964  -0.073  0.363   0.297      -0.644     -0.287
H16   -1.114  2.281   -0.265  0.278      2.221      0.077
H17   1.034   -1.706  -2.779  -1.382     0.779      -0.628
H18   -0.456  -1.315  -3.776  -1.049     -0.776     -0.599
H19   0.969   -0.330  -3.847  -0.296     0.358      0.173
H20   0.967   2.287   0.831   -0.723     -1.601     -0.027
H21   2.640   0.932   1.699   -1.313     -0.557     -0.358
H22   2.036   -1.041  3.156   -0.673     0.309      -1.095
H23   0.386   -1.180  2.230   1.811      0.328      0.321
H24   3.198   -1.674  1.028   -0.363     0.052      -0.459
H25   2.089   -2.937  1.439   -0.086     -0.807     0.855
H26   1.173   -1.002  -0.305  0.439      -2.090     0.263